## Bonds broken and formed (calculated, gas phase, 298.15 K, bond dissociation enthalpies in kJ/mol, machine-learned potential, ±2 kJ/mol)

NC(=O)c1ncccc1CO + hydrogen ([H][H]) → water (O) + Cc1cccnc1C(N)=O
Broken: O-C in NC(=O)c1ncccc1CO 358.0, H-H in hydrogen ([H][H]) 435.4
Formed: O-H in water (O) 496.4, C-H in Cc1cccnc1C(N)=O 379.4
ΔH = 793.4 - 875.8 = -82.4 kJ/mol

COC(Cc1ccc(Cl)cc1)OC + hydrogen peroxide (OO) → Oc1ccc(Cl)cc1 + COC(CO)OC
Broken: C-C in COC(Cc1ccc(Cl)cc1)OC 438.4, O-O in hydrogen peroxide (OO) 209.5
Formed: C-O in Oc1ccc(Cl)cc1 466.6, C-O in COC(CO)OC 399.0
ΔH = 647.9 - 865.6 = -217.7 kJ/mol